# Calculated dissociation curves (isolated molecules, molecules kept rigid in the shapes that they have in contact, zero with the same shapes far apart, machine-learned potential, ±0.004 eV)

## C#CC[P@@H]CCl and CNC, P···N

distance (Å),energy (eV)
2.88,-0.162
3.08,-0.238
3.28,-0.256
3.48,-0.245
3.68,-0.220
3.98,-0.176
4.28,-0.136
4.78,-0.087
5.28,-0.055
6.28,-0.024
7.28,-0.012
9.28,-0.004

## C[SiH2]N(C)C and c1cc[nH]c1, N···H

distance (Å),energy (eV)
1.61,-0.108
1.81,-0.278
2.01,-0.315
2.21,-0.295
2.41,-0.255
2.71,-0.192
3.01,-0.140
3.51,-0.083
4.01,-0.050
5.01,-0.022
6.01,-0.012
8.01,-0.005

## Br and C1CO1, Br···O

distance (Å),energy (eV)
2.80,-0.090
3.00,-0.258
3.20,-0.295
3.40,-0.275
3.60,-0.236
3.90,-0.173
4.20,-0.123
4.70,-0.068
5.20,-0.039
6.20,-0.015
7.20,-0.007
9.20,-0.002

## C/C=C/CBr and CC#N, Br···C

distance (Å),energy (eV)
3.22,-0.146
3.42,-0.211
3.62,-0.227
3.82,-0.218
4.02,-0.198
4.32,-0.163
4.62,-0.131
5.12,-0.090
5.62,-0.063
6.62,-0.033
7.62,-0.019
9.62,-0.008

## N/C=C/Br and CC(N)=O, H···O

distance (Å),energy (eV)
1.63,-0.143
1.83,-0.288
2.03,-0.321
2.23,-0.303
2.43,-0.268
2.73,-0.211
3.03,-0.163
3.53,-0.106
4.03,-0.072
5.03,-0.036
6.03,-0.021
8.03,-0.009

## C/C=C/OCF and NC=O, F···H

distance (Å),energy (eV)
1.59,-0.158
1.79,-0.321
1.99,-0.356
2.19,-0.337
2.39,-0.299
2.69,-0.236
2.99,-0.183
3.49,-0.120
3.99,-0.081
4.99,-0.041
5.99,-0.023
7.99,-0.010